# Enthalpies of homolysis (computed, gas phase, 298.15 K, ±0.5 kcal/mol)

## C[Si](C)(C)C1C=CCCC1

bond,radicals formed,enthalpy of homolysis (kcal/mol)
C-Si,[CH3] (methyl radical) + C[Si](C)C1C=CCCC1,92.9
C-Si,C[Si](C)C + [CH]1C=CCCC1,73.1
C-H,[CH2][Si](C)(C)C1C=CCCC1 + [H] (hydrogen atom),101.1
C-H,C[Si](C)(C)[C]1C=CCCC1 + [H] (hydrogen atom),81.2
C-H,C[Si](C)(C)C1[C]=CCCC1 + [H] (hydrogen atom),107.9
C-H,C[Si](C)(C)C1C=[C]CCC1 + [H] (hydrogen atom),109.1
C-H,C[Si](C)(C)C1C=C[CH]CC1 + [H] (hydrogen atom),83.2
C-H,C[Si](C)(C)C1C=CC[CH]C1 + [H] (hydrogen atom),97.9
C-H,C[Si](C)(C)C1[CH]CCC=C1 + [H] (hydrogen atom),95.7

## COc1csc(SC)n1

bond,radicals formed,enthalpy of homolysis (kcal/mol)
C-O,[CH3] (methyl radical) + CSc1nc([O])cs1,57.3
C-O,C[O] (methoxy radical) + CSc1n[c]cs1,104.2
C-S,COc1cs[c]n1 + C[S],87.2
C-S,COc1csc([S])n1 + [CH3] (methyl radical),62.7
C-H,[CH2]Oc1csc(SC)n1 + [H] (hydrogen atom),97.9
C-H,COc1[c]sc(SC)n1 + [H] (hydrogen atom),117.1
C-H,[CH2]Sc1nc(OC)cs1 + [H] (hydrogen atom),95.1